Electron affinities of radicals (calculated, isolated molecules, 298.15 K, ±0.02 eV)

| radical | anion | electron affinity (eV) |
| --- | --- | --- |
| C[C](C)C(=O)C(=O)Br | C[C-](C)C(=O)C(=O)Br | 2.463 |
| C[C](C)C(=O)C=O | C[C-](C)C(=O)C=O | 2.037 |